## Bonds broken and formed, computed (gas phase, 298.15 K, bond dissociation enthalpies in kcal/mol, machine-learned potential, ±0.6 kcal/mol)

N#Cc1nc2ccc(C3CC3)cc2[nH]1 + chloromethane (CCl) -> methane (C) + N#Cc1nc2cc(Cl)c(C3CC3)cc2[nH]1: ΔH -3.8 kcal/mol
  broken: H-C in N#Cc1nc2ccc(C3CC3)cc2[nH]1 112.6, C-Cl in chloromethane (CCl) 83.6
  formed: H-C in methane (C) 104.7, C-Cl in N#Cc1nc2cc(Cl)c(C3CC3)cc2[nH]1 95.3

CC(C)C(=CCl)C1CC1 + methane (C) -> CC(=CCl)C1CC1 + propane (CCC): ΔH 2.9 kcal/mol
  broken: C-C in CC(C)C(=CCl)C1CC1 94.7, C-H in methane (C) 104.7
  formed: C-C in CC(=CCl)C1CC1 98.1, C-H in propane (CCC) 98.4